Vibrations, computed (gas phase, harmonic)

CC(=O)O/C=C/C=C/C=C\c1ccc(N)cc1, C14H15NO2:

Frequencies (harmonic, cm-1): 23, 24, 40, 57, 72, 74, 113, 123, 160, 202, 207, 245, 280, 287, 310, 352, 372, 392, 419, 448, 484, 501, 543, 544, 597, 622, 644, 660, 686, 731, 768, 790, 832, 836, 851, 859, 888, 927, 941, 961, 976, 981, 1010, 1020, 1032, 1071, 1087, 1096, 1145, 1146, 1180, 1198, 1216, 1240, 1261, 1269, 1308, 1314, 1326, 1332, 1339, 1356, 1410, 1445, 1467, 1480, 1487, 1555, 1617, 1633, 1655, 1670, 1674, 1699, 1816, 3066, 3142, 3142, 3145, 3161, 3168, 3168, 3171, 3175, 3184, 3184, 3196, 3227, 3568, 3671
Zero-point energy: 162.6 kcal/mol
Entropy at 298.15 K (vibrations below 60 cm^-1 counted as 60): 561.2 J/(mol K)
Rotational constants (GHz): 1.102, 0.123, 0.112

CC(=O)O/C=C/C=C\C=C\c1ccc(N)cc1, C14H15NO2:

Frequencies (harmonic, cm-1): 15, 25, 30, 54, 70, 95, 100, 119, 158, 163, 187, 258, 271, 286, 300, 353, 370, 389, 413, 454, 481, 498, 534, 563, 597, 618, 629, 653, 690, 729, 780, 812, 824, 835, 855, 869, 874, 920, 939, 951, 969, 976, 1006, 1011, 1030, 1058, 1071, 1091, 1146, 1147, 1178, 1198, 1233, 1258, 1263, 1285, 1296, 1314, 1321, 1341, 1348, 1360, 1410, 1452, 1475, 1480, 1487, 1556, 1618, 1632, 1654, 1668, 1677, 1698, 1817, 3067, 3136, 3142, 3150, 3168, 3169, 3170, 3174, 3185, 3185, 3193, 3196, 3226, 3568, 3671
Zero-point energy: 162.5 kcal/mol
Entropy at 298.15 K (vibrations below 60 cm^-1 counted as 60): 563.7 J/(mol K)
Rotational constants (GHz): 1.165, 0.117, 0.106

CN(C#N)c1nn[nH]n1, C3H4N6:

Frequencies (harmonic, cm-1): 58, 75, 122, 136, 253, 336, 453, 492, 516, 588, 664, 722, 763, 978, 1042, 1071, 1157, 1167, 1172, 1206, 1276, 1287, 1405, 1464, 1495, 1510, 1532, 1616, 2298, 3064, 3149, 3181, 3658
Zero-point energy: 57.0 kcal/mol
Entropy at 298.15 K (vibrations below 60 cm^-1 counted as 60): 377.9 J/(mol K)
Rotational constants (GHz): 3.697, 1.311, 0.975